Calculated bonds broken and formed (isolated molecules, 298.15 K, bond dissociation enthalpies in kJ/mol, from a machine-learned potential, ±2 kJ/mol)

CCC(C)=S + hydrogen peroxide (OO) → methanol (CO) + CCC(O)=S; broken C-C in CCC(C)=S 350, O-O in hydrogen peroxide (OO) 210; formed C-O in methanol (CO) 384, C-O in CCC(O)=S 434; ΔH 560 - 818 = -258 kJ/mol

Nc1cnc(C=O)nc1 + chloromethane (CCl) → Cc1cnc(C=O)nc1 + NCl; broken C-N in Nc1cnc(C=O)nc1 448, C-Cl in chloromethane (CCl) 350; formed C-C in Cc1cnc(C=O)nc1 444, N-Cl in NCl 256; ΔH 798 - 700 = 98 kJ/mol

C=CCC(F)CC(=C)C + ammonia (N) → C=C(C)CN + C=CCCF; broken C-C in C=CCC(F)CC(=C)C 329, N-H in ammonia (N) 449; formed C-N in C=C(C)CN 304, C-H in C=CCCF 417; ΔH 778 - 721 = 57 kJ/mol